## Tautomeric equilibria (computed, gas phase, 298.15 K, ±0.3 kcal/mol)

tautomer A	tautomer B	ΔH (A to B) (kcal/mol)	ΔG (A to B) (kcal/mol)	B at equilibrium (%)
C=C(C)CCC=O	C=C(C)CC=CO	8.0	8.4	<1